Geometry and vibrations of COc1n[nH]cc1[C@H](N)C[C@@H]1CC[C@@H]2CCCC[C@H]2C1, C16H27N3O, calculated (isolated molecules, Å, at the energy minimum)

Frequencies (harmonic, cm-1): 24, 28, 46, 70, 93, 106, 126, 138, 152, 188, 197, 216, 224, 261, 270, 302, 322, 331, 332, 347, 360, 393, 412, 442, 448, 468, 512, 526, 554, 577, 635, 653, 657, 737, 748, 756, 807, 841, 848, 860, 876, 879, 897, 912, 923, 942, 953, 983, 999, 1011, 1031, 1054, 1061, 1067, 1069, 1082, 1093, 1100, 1123, 1134, 1141, 1161, 1166, 1172, 1174, 1186, 1206, 1212, 1223, 1246, 1253, 1265, 1278, 1287, 1297, 1310, 1320, 1325, 1330, 1331, 1350, 1357, 1367, 1375, 1378, 1382, 1387, 1396, 1398, 1404, 1414, 1418, 1433, 1462, 1481, 1484, 1487, 1489, 1492, 1493, 1494, 1501, 1504, 1507, 1512, 1559, 1628, 1653, 2974, 2988, 2996, 2998, 3003, 3005, 3008, 3010, 3015, 3019, 3024, 3029, 3044, 3052, 3056, 3057, 3060, 3068, 3070, 3075, 3093, 3118, 3160, 3274, 3491, 3579, 3706
Zero-point energy: 1111.7 kJ/mol
Entropy at 298.15 K (vibrations below 60 cm^-1 counted as 60): 590.3 J/(mol K)
Rotational constants (GHz): 0.571, 0.191, 0.171

47
COc1n[nH]cc1[C@H](N)C[C@@H]1CC[C@@H]2CCCC[C@H]2C1
C -1.596 0.317 0.879
H 2.970 2.457 3.213
H -4.102 -3.623 0.616
H -1.809 -4.060 -0.223
C -0.474 1.028 -1.221
C 3.534 -0.525 -1.438
C -2.536 -3.568 -0.877
H 4.601 -0.308 -1.440
H -0.082 2.145 2.050
C -0.003 2.253 0.965
H -1.366 -0.123 1.853
H 1.479 2.954 -0.419
H -1.050 -3.017 -2.354
H -2.981 -4.347 -1.499
C -3.604 -2.893 -0.024
C 3.106 0.874 0.376
H -3.750 -1.289 1.428
C 3.106 1.854 2.332
N 4.028 0.228 1.072
N 4.007 0.851 2.273
H -1.392 1.587 -1.432
C -1.824 -2.541 -1.747
H 3.360 -1.429 -0.856
H -2.318 1.118 1.066
H -2.546 -2.106 -2.446
H 3.171 -0.652 -2.453
N 1.516 4.095 1.390
H -2.980 -0.260 -0.677
C 2.481 1.911 1.106
H -4.370 -2.468 -0.679
C -2.247 -0.749 -0.021
H 0.514 0.240 0.493
H 0.349 1.585 -1.668
C -2.987 -1.785 0.821
H -0.441 -1.844 -0.276
H -2.271 -2.229 1.521
C 1.384 2.826 0.665
H 0.772 4.724 1.116
H 0.460 -0.707 -2.100
H 4.642 0.549 2.985
C -0.316 0.924 0.291
H -0.758 2.988 0.662
H -1.105 -0.320 -2.787
C -0.548 -0.369 -1.848
O 2.799 0.567 -0.897
H 2.388 4.544 1.141
C -1.209 -1.409 -0.929